Conformers, calculated (gas phase, atoms numbered as in the SMILES, hydrogens last, from a machine-learned potential, ±0.4 kJ/mol)

CSC[P@@](C)[C@@H]1[C@@H](C(N)=O)[C@@]1(C)[Si](C)(C)C:

conformer,shape,energy above the lowest (kJ/mol)
1,C1-S2-C3-P4 73°; S2-C3-P4-C5 76°; C3-P4-C6-C7 163°; C6-C7-C8-N9 -152°; C7-C8-N9-H27 -4°,0.0
2,C1-S2-C3-P4 -177°; S2-C3-P4-C5 -54°; C3-P4-C6-C7 148°; C6-C7-C8-N9 -150°; C7-C8-N9-H27 -4°,0.7
3,C1-S2-C3-P4 -175°; S2-C3-P4-C5 -51°; C3-P4-C6-C7 156°; C6-C7-C8-N9 -52°; C7-C8-N9-H27 9°,7.2
4,C1-S2-C3-P4 73°; S2-C3-P4-C5 77°; C3-P4-C6-C7 162°; C6-C7-C8-N9 -50°; C7-C8-N9-H27 2°,9.6

CSC[P@@](C)[C@H]1[C@@H](C(N)=O)[C@]1(C)[Si](C)(C)C:

conformer,shape,energy above the lowest (kJ/mol)
1,C1-S2-C3-P4 -64°; S2-C3-P4-C5 -170°; C3-P4-C6-C7 91°; C6-C7-C8-N9 -153°; C7-C8-N9-H27 21°,0.0
2,C1-S2-C3-P4 174°; S2-C3-P4-C5 -65°; C3-P4-C6-C7 65°; C6-C7-C8-N9 -167°; C7-C8-N9-H27 176°,0.1
3,C1-S2-C3-P4 176°; S2-C3-P4-C5 -63°; C3-P4-C6-C7 66°; C6-C7-C8-N9 -167°; C7-C8-N9-H27 -176°,0.4
4,C1-S2-C3-P4 -95°; S2-C3-P4-C5 -55°; C3-P4-C6-C7 84°; C6-C7-C8-N9 163°; C7-C8-N9-H27 -174°,1.3
5,C1-S2-C3-P4 -74°; S2-C3-P4-C5 -172°; C3-P4-C6-C7 107°; C6-C7-C8-N9 9°; C7-C8-N9-H27 -177°,5.3

C=CCCOC(=O)/C=C/[S@@](C)=O:

conformer,shape,energy above the lowest (kJ/mol)
1,C1-C2-C3-C4 116°; C2-C3-C4-O5 -63°; C3-C4-O5-C6 99°; C4-O5-C6-O7 5°; O5-C6-C8-C9 180°,0.0
2,C1-C2-C3-C4 -115°; C2-C3-C4-O5 -179°; C3-C4-O5-C6 82°; C4-O5-C6-O7 1°; O5-C6-C8-C9 -180°,0.1
3,C1-C2-C3-C4 112°; C2-C3-C4-O5 173°; C3-C4-O5-C6 82°; C4-O5-C6-O7 0°; O5-C6-C8-C9 -178°,0.5
4,C1-C2-C3-C4 121°; C2-C3-C4-O5 -59°; C3-C4-O5-C6 -79°; C4-O5-C6-O7 -1°; O5-C6-C8-C9 180°,0.5
5,C1-C2-C3-C4 120°; C2-C3-C4-O5 -66°; C3-C4-O5-C6 177°; C4-O5-C6-O7 0°; O5-C6-C8-C9 -179°,1.3